## Calculated vibrations of C[C@H]1C[C@H]2Cc3nnncc3N[C@H](C(C)(C)C)[C@@]21OC(F)(F)F, C15H21F3N4O (isolated molecules, harmonic)

Harmonic vibrations (cm^-1): 38, 63, 65, 84, 94, 109, 126, 150, 173, 191, 203, 219, 237, 254, 276, 281, 292, 302, 306, 326, 336, 339, 373, 374, 408, 412, 423, 445, 455, 494, 531, 540, 558, 568, 603, 622, 628, 646, 666, 693, 701, 751, 784, 800, 815, 843, 867, 918, 927, 930, 940, 948, 952, 961, 965, 973, 999, 1014, 1023, 1039, 1051, 1066, 1111, 1120, 1133, 1147, 1170, 1176, 1187, 1199, 1224, 1235, 1243, 1249, 1258, 1265, 1274, 1275, 1289, 1300, 1318, 1341, 1359, 1369, 1387, 1400, 1405, 1414, 1419, 1431, 1438, 1439, 1480, 1491, 1495, 1496, 1502, 1504, 1512, 1513, 1516, 1522, 1529, 1580, 1607, 3023, 3032, 3037, 3043, 3057, 3077, 3077, 3092, 3099, 3100, 3104, 3106, 3116, 3116, 3118, 3122, 3133, 3142, 3146, 3154, 3576
Zero-point energy: 945 kJ/mol
Entropy at 298.15 K (vibrations below 60 cm^-1 counted as 60): 611.0 J/(mol K)
Rotational constants (GHz): 0.384, 0.220, 0.199